Bonds broken and formed (calculated, gas phase, 298.15 K, bond dissociation enthalpies in kJ/mol, machine-learned potential, ±2 kJ/mol):

CC(=O)OCC(N)C[N+](=O)[O-] + BrBr -> CC(=O)OBr + NC(CBr)C[N+](=O)[O-]
Broken: O-C in CC(=O)OCC(N)C[N+](=O)[O-] 376, Br-Br in BrBr 192
Formed: O-Br in CC(=O)OBr 178, C-Br in NC(CBr)C[N+](=O)[O-] 302
ΔH = 568 - 480 = 88 kJ/mol